Geometry, computed (isolated molecules, Å, at the energy minimum)

C(#Cc1ccco1)CCc1ccccc1, C14H12O

Rotational constants (GHz): 1.148, 0.302, 0.253

27
C14H12O
C 1.2370 0.2103 -2.2590
H 1.6649 0.6737 -3.1487
H 3.2042 0.0323 -1.3763
C -2.6045 1.9456 -1.3906
C -0.3762 2.1400 -2.2835
C 0.8354 -3.0126 3.8050
C -0.2173 -2.2001 4.0709
H -3.1239 0.0110 -0.6181
C -2.3555 0.6124 -1.0835
H 1.2231 -3.8942 4.2799
C -0.1983 -1.1886 3.0636
H -0.9155 -2.3072 4.8810
C 0.8684 -1.4662 2.2625
C -1.6107 2.7096 -1.9928
H -1.7978 3.7451 -2.2400
C 1.7855 -0.2558 0.1268
C -1.1192 0.0468 -1.3762
H -0.9271 -0.9892 -1.1303
C 2.2218 0.4140 -1.0941
H 1.1427 -0.8575 -2.4565
H -0.8750 -0.3628 2.9377
O 1.5116 -2.5872 2.7092
H 2.3349 1.4816 -0.8970
H 0.3931 2.7377 -2.7569
C 1.3797 -0.8273 1.1117
H -3.5659 2.3849 -1.1652
C -0.1154 0.8038 -1.9797

C(#Cc1ccncc1)CC1CC1, C11H11N

Rotational constants (GHz): 2.688, 0.400, 0.358

23
C11H11N
C 0.9487 2.9037 -0.4907
H 1.5784 3.7591 -0.6791
H -0.2539 3.9804 1.0471
C -0.4322 -0.5351 -0.3892
C -1.1849 1.7684 -1.5084
C -0.1434 3.0355 0.5385
H 1.9990 -3.0687 2.5828
C -0.5647 -2.9862 -0.2129
H -0.3642 2.1610 1.1328
H -2.2652 1.8785 -1.3915
C -0.0293 -1.7679 0.2098
C 0.9139 -1.7985 1.2387
C 1.2694 -3.0238 1.7850
C -0.1390 -4.1544 0.4034
C -0.7791 0.5026 -0.9030
C -0.4855 2.9777 -0.9198
H -0.7995 3.9084 -1.3715
H -0.9876 1.7191 -2.5815
H -0.5424 -5.1086 0.0904
H 1.3585 -0.8837 1.6022
H -1.2971 -3.0165 -1.0057
N 0.7627 -4.1944 1.3883
H 1.4375 1.9434 -0.5657

C=C(C)C#CCC#N, C7H7N

Rotational constants (GHz): 5.295, 0.846, 0.736

15
C7H7N
C 0.0087 -2.9271 -1.7275
C -0.2436 1.7703 1.8594
C 0.4963 2.1781 -0.4940
C 0.0315 1.3032 0.6351
C -0.1088 -0.0912 0.3357
C -0.2086 -1.2533 0.0251
H 0.5726 3.2127 -0.1684
H 1.4691 1.8478 -0.8564
N 0.2778 -3.1494 -2.8287
H -0.1982 2.1207 -1.3314
H -0.1353 2.8222 2.0810
H -0.5758 1.1136 2.6491
H -1.3599 -3.0064 -0.1582
H 0.3117 -3.2746 0.3048
C -0.3376 -2.6665 -0.3254

C=C(C)C#CC[S@@](C)=O, C7H10OS

Rotational constants (GHz): 3.523, 0.530, 0.516

19
C7H10OS
H 1.3313 -1.6024 2.3354
H -2.5551 0.9269 0.7422
H -2.7167 -1.4840 -2.1686
H 2.8700 0.2059 -1.0280
C 2.1479 -1.1917 1.7609
H -3.1389 -1.1357 -0.4707
H 3.0987 1.4502 0.1892
H 4.0078 -0.0664 0.3028
C 0.6281 0.2872 0.6182
H -1.4181 -1.3653 -0.9467
O -3.6753 1.2432 -1.7777
C 3.0502 0.3731 0.0335
C 1.9441 -0.2268 0.8544
C -1.7762 1.2735 0.0618
S -2.2868 0.7579 -1.6185
H -1.7967 2.3621 0.0285
C -2.3946 -0.9958 -1.2528
C -0.4616 0.7643 0.3976
H 3.1420 -1.5762 1.9384